Tautomers, computed (gas phase, 298.15 K, machine-learned potential, ±0.02 eV)

tautomer A: tautomer B, ΔH (A to B) (eV), ΔG (A to B) (eV), B at equilibrium (%)
COC(O)=C1C=C(Oc2ccccc2)C1: COC(=O)C1C=C(Oc2ccccc2)C1, -1.202, -1.174, >99
COC(O)=C1C=C(c2ccc(Cl)cc2)C1: COC(=O)C1C=C(c2ccc(Cl)cc2)C1, -1.077, -1.066, >99
COC(O)=C1C=C(c2ccc(F)cc2)C1: COC(=O)C1C=C(c2ccc(F)cc2)C1, -1.086, -1.075, >99
COC(O)=C1C=CC1: COC(=O)C1C=CC1, -1.119, -1.115, >99
C=C(O)OC1C=C(OC)C1: COC1=CC(OC(C)=O)C1, -1.102, -1.134, >99
COC1=CC(=[N+]([O-])O)C1: COC1=CC([N+](=O)[O-])C1, -0.597, -0.586, >99
CP(C)C1=CC(=CO)C1: CP(C)C1=CC(C=O)C1, -0.319, -0.324, >99
CS(=O)(=O)C1C=C(C=C(O)O)C1: CS(=O)(=O)C1C=C(CC(=O)O)C1, -0.860, -0.846, >99